Enthalpies of homolysis, computed (isolated molecules, 298.15 K, ±0.02 eV)

CC(=O)C1C=C(F)C1:

| bond | radicals formed | enthalpy of homolysis (eV) |
| --- | --- | --- |
| C-C | methyl radical, [CH3] + O=[C]C1C=C(F)C1 | 3.668 |
| C-C | acetyl radical, C[C]=O + FC1=C[CH]C1 | 3.346 |
| C-F | CC(=O)C1C=[C]C1 + fluorine atom, [F] | 5.527 |
| C-H | [CH2]C(=O)C1C=C(F)C1 + hydrogen atom, [H] | 4.179 |
| C-H | CC(=O)[C]1C=C(F)C1 + hydrogen atom, [H] | 3.702 |
| C-H | CC(=O)C1[C]=C(F)C1 + hydrogen atom, [H] | 5.012 |
| C-H | CC(=O)C1[CH]C(F)=C1 + hydrogen atom, [H] | 3.986 |

CC(=O)CC1C=C(c2ccc(Cl)cc2)C1:

| bond | radicals formed | enthalpy of homolysis (eV) |
| --- | --- | --- |
| C-C | methyl radical, [CH3] + O=[C]CC1C=C(c2ccc(Cl)cc2)C1 | 3.663 |
| C-C | acetyl radical, C[C]=O + [CH2]C1C=C(c2ccc(Cl)cc2)C1 | 3.621 |
| C-C | [CH2]C(C)=O + Clc1ccc(C2=C[CH]C2)cc1 | 3.077 |
| C-C | CC(=O)CC1C=[C]C1 + Clc1cc[c]cc1 | 5.254 |
| C-Cl | CC(=O)CC1C=C(c2cc[c]cc2)C1 + chlorine atom, [Cl] | 4.215 |
| C-H | [CH2]C(=O)CC1C=C(c2ccc(Cl)cc2)C1 + hydrogen atom, [H] | 4.178 |
| C-H | CC(=O)[CH]C1C=C(c2ccc(Cl)cc2)C1 + hydrogen atom, [H] | 3.980 |
| C-H | CC(=O)C[C]1C=C(c2ccc(Cl)cc2)C1 + hydrogen atom, [H] | 3.674 |
| C-H | CC(=O)CC1[C]=C(c2ccc(Cl)cc2)C1 + hydrogen atom, [H] | 4.831 |
| C-H | CC(=O)CC1C=C(c2[c]cc(Cl)cc2)C1 + hydrogen atom, [H] | 4.907 |
| C-H | CC(=O)CC1C=C(c2c[c]c(Cl)cc2)C1 + hydrogen atom, [H] | 4.958 |
| C-H | CC(=O)CC1[CH]C(c2ccc(Cl)cc2)=C1 + hydrogen atom, [H] | 3.994 |

CC(=O)NC1=CC(CCO)C1:

| bond | radicals formed | enthalpy of homolysis (eV) |
| --- | --- | --- |
| C-C | methyl radical, [CH3] + O=[C]NC1=CC(CCO)C1 | 3.832 |
| C-N | acetyl radical, C[C]=O + [NH]C1=CC(CCO)C1 | 3.459 |
| C-N | CC([NH])=O + OCCC1C=[C]C1 | 4.893 |
| C-C | CC(=O)NC1=C[CH]C1 + [CH2]CO | 3.516 |
| C-C | [CH2]C1C=C(NC(C)=O)C1 + [CH2]O | 3.732 |
| C-O | [CH2]CC1C=C(NC(C)=O)C1 + hydroxyl radical, [OH] | 4.073 |
| C-H | [CH2]C(=O)NC1=CC(CCO)C1 + hydrogen atom, [H] | 4.235 |
| N-H | CC(=O)[N]C1=CC(CCO)C1 + hydrogen atom, [H] | 3.990 |
| C-H | CC(=O)NC1=[C]C(CCO)C1 + hydrogen atom, [H] | 4.917 |
| C-H | CC(=O)NC1=C[C](CCO)C1 + hydrogen atom, [H] | 3.888 |
| C-H | CC(=O)NC1=CC([CH]CO)C1 + hydrogen atom, [H] | 4.330 |
| C-H | CC(=O)NC1=CC(C[CH]O)C1 + hydrogen atom, [H] | 4.113 |
| O-H | CC(=O)NC1=CC(CC[O])C1 + hydrogen atom, [H] | 4.541 |
| C-H | CC(=O)NC1=CC(CCO)[CH]1 + hydrogen atom, [H] | 3.980 |